Computed conformers (isolated molecules, atoms numbered as in the SMILES, hydrogens last, ±0.1 kcal/mol):

**O=C1C[C@H](F)CN1C(F)(F)F**

{"conformer": "1", "shape": "C6-N7-C8-F9 -148°", "delta_e_kcal_per_mol": 0.00}
{"conformer": "2", "shape": "C6-N7-C8-F9 -86°", "delta_e_kcal_per_mol": 1.13}

**CP(C)N(C(=O)c1cccc2ccccc12)c1cnsc1**

{"conformer": "1", "shape": "C1-P2-N4-C5 46°; P2-N4-C5-O6 9°; N4-C5-C7-C8 58°; P2-N4-C17-C18 59°", "delta_e_kcal_per_mol": 0.00}
{"conformer": "2", "shape": "C1-P2-N4-C5 46°; P2-N4-C5-O6 9°; N4-C5-C7-C8 -124°; P2-N4-C17-C18 54°", "delta_e_kcal_per_mol": 0.07}
{"conformer": "3", "shape": "C1-P2-N4-C5 59°; P2-N4-C5-O6 -10°; N4-C5-C7-C8 121°; P2-N4-C17-C18 122°", "delta_e_kcal_per_mol": 0.23}
{"conformer": "4", "shape": "C1-P2-N4-C5 132°; P2-N4-C5-O6 172°; N4-C5-C7-C8 109°; P2-N4-C17-C18 90°", "delta_e_kcal_per_mol": 0.35}

**OC/C(=N\O)c1conn1**

{"conformer": "1", "shape": "H11-O1-C2-C3 69°; O1-C2-C3-N4 128°; C3-N4-O5-H14 -178°; C2-C3-C6-C7 179°; hydrogen bond O1-H···N10 2.18 Å", "delta_e_kcal_per_mol": 0.00}
{"conformer": "2", "shape": "H11-O1-C2-C3 62°; O1-C2-C3-N4 -61°; C3-N4-O5-H14 -180°; C2-C3-C6-C7 180°; hydrogen bond O1-H···O5 2.11 Å", "delta_e_kcal_per_mol": 0.17}
{"conformer": "3", "shape": "H11-O1-C2-C3 62°; O1-C2-C3-N4 -65°; C3-N4-O5-H14 -179°; C2-C3-C6-C7 -13°; hydrogen bond O1-H···O5 2.15 Å", "delta_e_kcal_per_mol": 2.03}
{"conformer": "4", "shape": "H11-O1-C2-C3 156°; O1-C2-C3-N4 116°; C3-N4-O5-H14 180°; C2-C3-C6-C7 156°", "delta_e_kcal_per_mol": 2.72}
{"conformer": "5", "shape": "H11-O1-C2-C3 -69°; O1-C2-C3-N4 -44°; C3-N4-O5-H14 18°; C2-C3-C6-C7 174°; hydrogen bond O5-H···O1 1.83 Å", "delta_e_kcal_per_mol": 3.81}

**CO[C@H]1[C@H](P(C)C)Cc2ccc3nocc3c2[C@H]1P(C)C**

{"conformer": "1", "shape": "C1-O2-C3-C4 159°; C3-C4-P5-C6 -173°; C17-C18-P19-C20 -151°", "delta_e_kcal_per_mol": 0.00}
{"conformer": "2", "shape": "C1-O2-C3-C4 159°; C3-C4-P5-C6 -65°; C17-C18-P19-C20 -57°", "delta_e_kcal_per_mol": 1.46}
{"conformer": "3", "shape": "C1-O2-C3-C4 161°; C3-C4-P5-C6 73°; C17-C18-P19-C20 -149°", "delta_e_kcal_per_mol": 1.65}
{"conformer": "4", "shape": "C1-O2-C3-C4 153°; C3-C4-P5-C6 170°; C17-C18-P19-C20 -55°", "delta_e_kcal_per_mol": 1.70}
{"conformer": "5", "shape": "C1-O2-C3-C4 70°; C3-C4-P5-C6 68°; C17-C18-P19-C20 57°", "delta_e_kcal_per_mol": 1.74}